## Electron affinities of radicals (computed, isolated molecules, 298.15 K, machine-learned potential, ±0.6 kcal/mol)

radical: anion, electron affinity (kcal/mol)
[C]#Cc1cc(NC(C)=O)nc(F)n1: [C-]#Cc1cc(NC(C)=O)nc(F)n1, 90.9
C#Cc1cc([N]C(C)=O)nc(F)n1: C#Cc1cc([N-]C(C)=O)nc(F)n1, 86.2
C#Cc1cc(NC([CH2])=O)nc(F)n1: C#Cc1cc(NC([CH2-])=O)nc(F)n1, 60.6